# Electron affinities of radicals, calculated (gas phase, 298.15 K, from a machine-learned potential, ±0.5 kcal/mol)

radical: anion | electron affinity (kcal/mol)
CP(C)C1=N[N]C(C2CC2)=C1: CP(C)c1cc(C2CC2)[n-]n1 | 67.5
[NH]c1ccc2c(CO)c[nH]c2c1: [NH-]c1ccc2c(CO)c[nH]c2c1 | 36.6
Nc1ccc2c(C[O])c[nH]c2c1: Nc1ccc2c(C[O-])c[nH]c2c1 | 44.9
Nc1ccc2c(c1)[N]C=C2CO: Nc1ccc2c(CO)c[n-]c2c1 | 54.9
O=S(=O)([CH]c1ccccc1)NCCO: O=S(=O)([CH-]c1ccccc1)NCCO | 56.2
O=S(=O)(Cc1ccccc1)[N]CCO: O=S(=O)(Cc1ccccc1)[N-]CCO | 76.3